Conformers, calculated (gas phase, atoms numbered as in the SMILES, hydrogens last, from a machine-learned potential, ±0.1 kcal/mol)

O=C(O[C@H]1CC[C@@H]2C[C@H](NO)N[C@H]21)c1[nH]cc2ncccc12

conformer: shape, energy above the lowest (kcal/mol)
- 1: O1-C2-O3-C4 -9°; C2-O3-C4-C5 169°; C8-C9-N10-O11 -172°; C9-N10-O11-H33 -122°; O1-C2-C14-N15 0°, 0.00
- 2: O1-C2-O3-C4 -4°; C2-O3-C4-C5 78°; C8-C9-N10-O11 170°; C9-N10-O11-H33 134°; O1-C2-C14-N15 -4°, 1.16
- 3: O1-C2-O3-C4 -8°; C2-O3-C4-C5 169°; C8-C9-N10-O11 170°; C9-N10-O11-H33 130°; O1-C2-C14-N15 178°, 1.32
- 4: O1-C2-O3-C4 -7°; C2-O3-C4-C5 167°; C8-C9-N10-O11 -47°; C9-N10-O11-H33 -126°; O1-C2-C14-N15 178°, 2.03
- 5: O1-C2-O3-C4 -4°; C2-O3-C4-C5 79°; C8-C9-N10-O11 -71°; C9-N10-O11-H33 127°; O1-C2-C14-N15 176°, 2.59

O=C(O[C@H]1CC[C@@H]2C[C@H](NO)N[C@@H]21)c1[nH]cc2ncccc12

- 1: O1-C2-O3-C4 -1°; C2-O3-C4-C5 169°; C8-C9-N10-O11 -177°; C9-N10-O11-H33 -125°; O1-C2-C14-N15 -180°, 0.00
- 2: O1-C2-O3-C4 0°; C2-O3-C4-C5 80°; C8-C9-N10-O11 -178°; C9-N10-O11-H33 -127°; O1-C2-C14-N15 1°, 1.74
- 3: O1-C2-O3-C4 -2°; C2-O3-C4-C5 170°; C8-C9-N10-O11 -43°; C9-N10-O11-H33 -105°; O1-C2-C14-N15 -180°, 1.80
- 4: O1-C2-O3-C4 2°; C2-O3-C4-C5 81°; C8-C9-N10-O11 -68°; C9-N10-O11-H33 123°; O1-C2-C14-N15 0°, 2.01
- 5: O1-C2-O3-C4 -2°; C2-O3-C4-C5 151°; C8-C9-N10-O11 -67°; C9-N10-O11-H33 -55°; O1-C2-C14-N15 -179°; hydrogen bond O11-H···O1 2.06 Å, 2.59

O=C(O[C@H]1CC[C@H]2C[C@H]3CCCC[C@@H]3S[C@@H]21)C1CC1

- 1: O1-C2-O3-C4 -1°; C2-O3-C4-C5 75°; O1-C2-C17-C18 34°; C6 on C7 equatorial; C10 on C9 equatorial; C13 on C14 equatorial; C4 on C16 equatorial; C8 on C9 equatorial; S15 on C14 equatorial, 0.00
- 2: O1-C2-O3-C4 -2°; C2-O3-C4-C5 76°; O1-C2-C17-C18 -148°; C6 on C7 equatorial; C10 on C9 equatorial; C13 on C14 equatorial; C4 on C16 equatorial; C8 on C9 equatorial; S15 on C14 equatorial, 0.77
- 3: O1-C2-O3-C4 -3°; C2-O3-C4-C5 148°; O1-C2-C17-C18 -30°; C6 on C7 equatorial; C10 on C9 equatorial; C13 on C14 equatorial; C4 on C16 equatorial; C8 on C9 equatorial; S15 on C14 equatorial, 0.88

O=C(O[C@H]1CC[C@H]2C[C@@H]3CCCC[C@H]3S[C@H]21)C1CC1

- 1: O1-C2-O3-C4 -3°; C2-O3-C4-C5 170°; O1-C2-C17-C18 35°; C6 on C7 axial; C10 on C9 equatorial; C13 on C14 equatorial; C4 on C16 equatorial; C8 on C9 equatorial; S15 on C14 equatorial, 0.00
- 2: O1-C2-O3-C4 -5°; C2-O3-C4-C5 170°; O1-C2-C17-C18 -152°; C6 on C7 axial; C10 on C9 equatorial; C13 on C14 equatorial; C4 on C16 equatorial; C8 on C9 equatorial; S15 on C14 equatorial, 0.51
- 3: O1-C2-O3-C4 0°; C2-O3-C4-C5 77°; O1-C2-C17-C18 33°; C6 on C7 axial; C10 on C9 equatorial; C13 on C14 equatorial; C4 on C16 equatorial; C8 on C9 equatorial; S15 on C14 equatorial, 0.93
- 4: O1-C2-O3-C4 2°; C2-O3-C4-C5 77°; O1-C2-C17-C18 -142°; C6 on C7 axial; C10 on C9 equatorial; C13 on C14 equatorial; C4 on C16 equatorial; C8 on C9 equatorial; S15 on C14 equatorial, 1.40

O=C(O[C@H]1CC[C@H]2C[C@@H]3CCCC[C@H]3S[C@@H]21)C1CC1

- 1: O1-C2-O3-C4 -1°; C2-O3-C4-C5 74°; O1-C2-C17-C18 34°, 0.00
- 2: O1-C2-O3-C4 0°; C2-O3-C4-C5 167°; O1-C2-C17-C18 33°, 0.74
- 3: O1-C2-O3-C4 -2°; C2-O3-C4-C5 75°; O1-C2-C17-C18 -148°, 0.81
- 4: O1-C2-O3-C4 0°; C2-O3-C4-C5 167°; O1-C2-C17-C18 -149°, 1.97

O=C(O[C@H]1CC[C@H]2CC[C@@H]2C1)[C@@H]1CC[C@H]2CCCCCC[C@@H]21

- 1: O1-C2-O3-C4 1°; C2-O3-C4-C5 155°; O1-C2-C12-C13 -135°; O3 on C4 axial; C8 on C7 equatorial; C9 on C10 equatorial, 0.00
- 2: O1-C2-O3-C4 -2°; C2-O3-C4-C5 155°; O1-C2-C12-C13 -134°; O3 on C4 axial; C8 on C7 equatorial; C9 on C10 equatorial, 1.76
- 3: O1-C2-O3-C4 -1°; C2-O3-C4-C5 154°; O1-C2-C12-C13 -166°; O3 on C4 axial; C8 on C7 equatorial; C9 on C10 equatorial, 1.83
- 4: O1-C2-O3-C4 2°; C2-O3-C4-C5 84°; O1-C2-C12-C13 29°; O3 on C4 axial; C8 on C7 equatorial; C9 on C10 equatorial, 2.31
- 5: O1-C2-O3-C4 0°; C2-O3-C4-C5 82°; O1-C2-C12-C13 23°, 4.75